## Bonds broken and formed, calculated (isolated molecules, 298.15 K, bond dissociation enthalpies in kJ/mol, ±2 kJ/mol)

NC(=O)CC(N)=O + hydrogen peroxide (OO) → NC(=O)CO + NC(=O)O
Broken: C-C in NC(=O)CC(N)=O 359.7, O-O in hydrogen peroxide (OO) 209.5
Formed: C-O in NC(=O)CO 385.9, C-O in NC(=O)O 457.1
ΔH = 569.2 - 843.0 = -273.8 kJ/mol

O=C(CF)CC(=O)CF + water (O) → O=C(O)CC(=O)CF + fluoromethane (CF)
Broken: C-C in O=C(CF)CC(=O)CF 350.9, O-H in water (O) 496.4
Formed: C-O in O=C(O)CC(=O)CF 457.6, C-H in fluoromethane (CF) 422.7
ΔH = 847.3 - 880.3 = -33.0 kJ/mol

O=C(O)CC(=O)C1CC1 + hydrogen ([H][H]) → O=CCC(=O)O + cyclopropane (C1CC1)
Broken: C-C in O=C(O)CC(=O)C1CC1 409.5, H-H in hydrogen ([H][H]) 435.4
Formed: C-H in O=CCC(=O)O 377.2, C-H in cyclopropane (C1CC1) 454.7
ΔH = 844.9 - 831.9 = 13.0 kJ/mol

O=C(S)CC(=O)C1CO1 + chloromethane (CCl) → CC(=O)CC(=O)S + chlorooxirane (ClC1CO1)
Broken: C-C in O=C(S)CC(=O)C1CO1 377.0, C-Cl in chloromethane (CCl) 349.7
Formed: C-C in CC(=O)CC(=O)S 359.1, C-Cl in chlorooxirane (ClC1CO1) 373.3
ΔH = 726.7 - 732.4 = -5.7 kJ/mol